Enthalpies of homolysis (calculated, isolated molecules, 298.15 K, some bonds left out, machine-learned potential, ±0.5 kcal/mol):

**CP(C)c1ncncn1**

| bond | radicals formed | enthalpy of homolysis (kcal/mol) |
| --- | --- | --- |
| C-P | methyl radical ([CH3]) + C[P]c1ncncn1 | 73.3 |
| C-P | C[P]C + [c]1ncncn1 | 82.6 |
| C-H | [CH2]P(C)c1ncncn1 + hydrogen atom ([H]) | 98.0 |
| C-H | CP(C)c1n[c]ncn1 + hydrogen atom ([H]) | 107.4 |

**CP(C)c1ncnn1C(=O)O**

| bond | radicals formed | enthalpy of homolysis (kcal/mol) |
| --- | --- | --- |
| C-P | methyl radical ([CH3]) + C[P]c1ncnn1C(=O)O | 72.8 |
| C-N | CP(C)C1=NC=N[N]1 + O=[C]O | 94.0 |
| C-P | C[P]C + O=C(O)n1[c]ncn1 | 96.0 |
| C-H | [CH2]P(C)c1ncnn1C(=O)O + hydrogen atom ([H]) | 99.4 |
| C-O | CP(C)c1ncnn1[C]=O + hydroxyl radical ([OH]) | 113.4 |
| C-H | CP(C)c1n[c]nn1C(=O)O + hydrogen atom ([H]) | 118.6 |